**Enthalpies of isomers of C11H12 (computed, gas phase, 298.15 K, ±0.2 kcal/mol)**

isomer: enthalpy above the lowest of these (kcal/mol)
C#C[C@@H]1C=C[C@@H](C2CC2)C=C1: 0.0
C#C[C@@H]1C=C[C@H](C2CC2)C=C1: 0.0